Calculated proton affinities of COC(C)(O)Br (gas phase, 298.15 K, machine-learned potential, ±1.8 kJ/mol)

ion formed	atom	proton affinity (kJ/mol)
C[OH+]C(C)(O)Br	O	770